# Vibrations (computed, isolated molecules, harmonic)

## O=C(Nc1nnon1)c1cccc(CCCl)c1/C=C/Cl, C12H10Cl2N4O2

Frequencies (harmonic, cm-1): 22, 26, 38, 44, 62, 81, 92, 99, 117, 153, 175, 190, 222, 242, 263, 293, 326, 348, 364, 379, 447, 497, 530, 546, 579, 593, 635, 639, 702, 742, 753, 759, 773, 780, 790, 817, 838, 845, 872, 886, 916, 936, 950, 969, 996, 1016, 1051, 1059, 1100, 1108, 1143, 1166, 1192, 1232, 1254, 1258, 1272, 1287, 1306, 1324, 1332, 1346, 1365, 1431, 1487, 1496, 1501, 1509, 1552, 1622, 1639, 1651, 1662, 1760, 3065, 3090, 3112, 3151, 3175, 3178, 3196, 3204, 3211, 3595
Zero-point energy: 133.6 kcal/mol
Entropy at 298.15 K (vibrations below 60 cm^-1 counted as 60): 590.1 J/(mol K)
Rotational constants (GHz): 0.304, 0.211, 0.196

## O=C(Nc1nnon1)c1cccc(CCCl)c1/C=C\Cl, C12H10Cl2N4O2

Frequencies (harmonic, cm-1): 18, 27, 31, 34, 54, 60, 80, 86, 97, 147, 178, 186, 225, 252, 264, 314, 350, 356, 374, 414, 469, 484, 541, 569, 579, 618, 644, 664, 720, 729, 754, 756, 767, 774, 777, 781, 792, 840, 874, 888, 910, 941, 945, 962, 1002, 1020, 1052, 1062, 1089, 1099, 1142, 1167, 1183, 1195, 1225, 1260, 1265, 1285, 1298, 1321, 1325, 1357, 1366, 1443, 1482, 1490, 1497, 1503, 1575, 1622, 1636, 1640, 1669, 1779, 3070, 3089, 3119, 3150, 3152, 3178, 3198, 3212, 3230, 3590
Zero-point energy: 133.5 kcal/mol
Entropy at 298.15 K (vibrations below 60 cm^-1 counted as 60): 595.3 J/(mol K)
Rotational constants (GHz): 0.497, 0.151, 0.132

## O=C(Nc1nnon1)n1ccc(C(F)(F)F)c1, C7H4F3N5O2

Frequencies (harmonic, cm-1): 20, 27, 49, 60, 74, 113, 145, 178, 212, 307, 346, 358, 383, 397, 416, 446, 548, 551, 598, 614, 644, 677, 729, 748, 749, 759, 782, 782, 809, 888, 899, 916, 951, 998, 1054, 1084, 1097, 1112, 1174, 1184, 1200, 1249, 1270, 1314, 1368, 1418, 1443, 1460, 1536, 1587, 1639, 1650, 1823, 3268, 3279, 3296, 3649
Zero-point energy: 80.5 kcal/mol
Entropy at 298.15 K (vibrations below 60 cm^-1 counted as 60): 506.2 J/(mol K)
Rotational constants (GHz): 1.255, 0.188, 0.169

## O=C(Nc1nnsc1C(F)F)[C@H]1CCCC[C@@H]2CCCC[C@H]21, C15H21F2N3OS

Frequencies (harmonic, cm-1): 13, 24, 42, 56, 79, 84, 108, 137, 141, 161, 186, 196, 200, 242, 276, 291, 307, 320, 328, 352, 392, 397, 419, 442, 465, 505, 506, 526, 541, 558, 572, 596, 646, 683, 706, 730, 768, 791, 797, 806, 817, 848, 860, 880, 895, 900, 926, 958, 973, 980, 995, 1017, 1048, 1060, 1073, 1083, 1101, 1101, 1107, 1115, 1128, 1133, 1149, 1166, 1169, 1206, 1223, 1230, 1256, 1265, 1269, 1283, 1298, 1300, 1318, 1323, 1333, 1339, 1352, 1365, 1371, 1373, 1377, 1380, 1385, 1390, 1396, 1396, 1410, 1413, 1429, 1488, 1489, 1492, 1493, 1494, 1507, 1516, 1528, 1542, 1593, 1752, 3000, 3005, 3006, 3015, 3017, 3022, 3028, 3028, 3036, 3043, 3049, 3051, 3063, 3067, 3075, 3080, 3086, 3092, 3113, 3176, 3626
Zero-point energy: 224.6 kcal/mol
Entropy at 298.15 K (vibrations below 60 cm^-1 counted as 60): 607.9 J/(mol K)
Rotational constants (GHz): 0.450, 0.153, 0.130

## O=C(Nc1nnsc1C(F)F)[C@H]1CCCC[C@@H]2CCCC[C@@H]21, C15H21F2N3OS

Frequencies (harmonic, cm-1): 14, 23, 41, 63, 82, 100, 128, 135, 144, 163, 174, 182, 206, 226, 277, 298, 306, 315, 327, 347, 379, 399, 420, 429, 466, 494, 505, 518, 538, 567, 589, 628, 637, 683, 694, 733, 760, 773, 802, 811, 822, 843, 855, 872, 876, 909, 922, 952, 978, 979, 1008, 1021, 1044, 1059, 1064, 1083, 1089, 1100, 1102, 1115, 1116, 1142, 1164, 1168, 1173, 1199, 1212, 1224, 1241, 1275, 1278, 1290, 1298, 1311, 1320, 1334, 1335, 1339, 1362, 1366, 1372, 1375, 1379, 1384, 1386, 1394, 1403, 1405, 1413, 1415, 1425, 1486, 1490, 1493, 1495, 1500, 1505, 1509, 1514, 1539, 1593, 1757, 2985, 3013, 3021, 3022, 3024, 3025, 3027, 3033, 3033, 3038, 3043, 3056, 3065, 3068, 3069, 3075, 3080, 3082, 3088, 3170, 3629
Zero-point energy: 224.6 kcal/mol
Entropy at 298.15 K (vibrations below 60 cm^-1 counted as 60): 606.1 J/(mol K)
Rotational constants (GHz): 0.514, 0.143, 0.121

## O=C(Nc1nnsn1)[C@]12CCCCC[C@H]1CCOC2, C12H18N4O2S

Frequencies (harmonic, cm-1): 31, 34, 59, 65, 115, 126, 155, 200, 203, 222, 244, 261, 303, 313, 348, 363, 366, 371, 392, 425, 486, 528, 546, 559, 622, 634, 672, 700, 744, 751, 763, 793, 809, 834, 847, 854, 861, 876, 891, 906, 932, 955, 984, 996, 1015, 1040, 1050, 1057, 1086, 1101, 1127, 1138, 1157, 1165, 1180, 1192, 1221, 1244, 1253, 1255, 1261, 1292, 1307, 1318, 1330, 1335, 1338, 1369, 1380, 1386, 1393, 1397, 1406, 1413, 1418, 1422, 1487, 1490, 1492, 1501, 1506, 1510, 1517, 1527, 1561, 1577, 1776, 3003, 3018, 3020, 3025, 3026, 3027, 3031, 3033, 3054, 3066, 3067, 3071, 3077, 3086, 3099, 3102, 3111, 3475
Zero-point energy: 193.7 kcal/mol
Entropy at 298.15 K (vibrations below 60 cm^-1 counted as 60): 542.5 J/(mol K)
Rotational constants (GHz): 0.730, 0.196, 0.176